## Geometry of FC[C@H]1CC[C@H](c2ccncc2)CC1, C12H16FN, calculated (gas phase, Å, at the energy minimum)

Rotational constants (GHz): 2.282, 0.276, 0.273

30
FC[C@H]1CC[C@H](c2ccncc2)CC1 C12H16FN
C 2.75 -0.95 3.14
H 1.67 1.22 -0.71
H 2.59 -1.79 1.18
H -2.69 -1.14 -1.04
H -1.60 -0.50 -3.85
H 0.13 1.76 -0.07
C 0.47 -0.35 0.17
F -3.44 0.02 -3.22
C -1.00 -0.76 0.26
C -0.02 0.84 -2.00
C 2.19 -1.07 1.88
H -0.17 1.31 2.29
C -2.08 0.31 -3.29
H -2.04 1.22 -1.38
H 0.52 0.08 -2.59
C -1.49 0.43 -1.91
N 2.32 -0.09 4.07
C -1.63 -0.87 -1.12
H 3.59 -1.58 3.43
C 1.11 -0.26 1.52
C 1.29 0.69 3.73
H 0.95 1.38 4.48
C 0.66 0.64 2.49
C 0.61 0.95 -0.62
H -1.14 -1.67 -1.68
H -1.09 -1.70 0.80
H 1.00 -1.14 -0.39
H -1.54 -0.01 0.84
H -1.98 1.24 -3.85
H 0.08 1.78 -2.54